## Reaction enthalpies from bond strengths, computed (isolated molecules, 298.15 K, bond dissociation enthalpies in kJ/mol, ±2 kJ/mol)

CC(=O)C1CCC(N(C)C)C1 + S -> CC(=O)S + CN(C)C1CCCC1
Broken: C-C in CC(=O)C1CCC(N(C)C)C1 336, S-H in S 380
Formed: C-S in CC(=O)S 310, C-H in CN(C)C1CCCC1 401
ΔH = 716 - 711 = 5 kJ/mol